## Proton affinities, calculated (gas phase, 298.15 K, ±2 kJ/mol)

### CS(=O)C(O)C(O)Cc1ccc(C(F)(F)F)cc1

| ion formed | atom | proton affinity (kJ/mol) |
| --- | --- | --- |
| CS(=[OH+])C(O)C(O)Cc1ccc(C(F)(F)F)cc1 | O | 892 |

### CSC(O)C(O)CCl

| ion formed | atom | proton affinity (kJ/mol) |
| --- | --- | --- |
| C[SH+]C(O)C(O)CCl | S | 838 |
| CSC([OH2+])C(O)CCl | O | 819 |
| CSC(O)C([OH2+])CCl | O | 809 |

### CSCC(O)C(O)C(F)(F)F

| ion formed | atom | proton affinity (kJ/mol) |
| --- | --- | --- |
| C[SH+]CC(O)C(O)C(F)(F)F | S | 840 |
| CSCC([OH2+])C(O)C(F)(F)F | O | 809 |

### CSCC(O)C(O)c1ccccc1

| ion formed | atom | proton affinity (kJ/mol) |
| --- | --- | --- |
| C[SH+]CC(O)C(O)c1ccccc1 | S | 864 |
| CSCC([OH2+])C(O)c1ccccc1 | O | 854 |
| CSCC(O)C([OH2+])c1ccccc1 | O | 843 |

### C[Si](C)(C)C(O)C(O)Cc1ccc(N)cc1

| ion formed | atom | proton affinity (kJ/mol) |
| --- | --- | --- |
| C[Si](C)(C)C(O)C(O)Cc1ccc([NH3+])cc1 | N | 893 |
| C[Si](C)(C)C(O)C([OH2+])Cc1ccc(N)cc1 | O | 885 |
| C[Si](C)(C)C([OH2+])C(O)Cc1ccc(N)cc1 | O | 875 |

### C[Si](C)(C)CC(O)C(O)c1cccs1

| ion formed | atom | proton affinity (kJ/mol) |
| --- | --- | --- |
| C[Si](C)(C)CC([OH2+])C(O)c1cccs1 | O | 853 |
| C[Si](C)(C)CC(O)C([OH2+])c1cccs1 | O | 850 |

### Cc1ccc(C(O)C(C)O)cc1

| ion formed | atom | proton affinity (kJ/mol) |
| --- | --- | --- |
| Cc1ccc(C([OH2+])C(C)O)cc1 | O | 842 |
| Cc1ccc(C(O)C(C)[OH2+])cc1 | O | 840 |

### Cc1ccc(C(O)C(O)CCC#N)cc1

| ion formed | atom | proton affinity (kJ/mol) |
| --- | --- | --- |
| Cc1ccc(C(O)C([OH2+])CCC#N)cc1 | O | 847 |
| Cc1ccc(C([OH2+])C(O)CCC#N)cc1 | O | 838 |
| Cc1ccc(C(O)C(O)CCC#[NH+])cc1 | N | 819 |

### Cc1ccc(CC(O)C(N)O)cc1

| ion formed | atom | proton affinity (kJ/mol) |
| --- | --- | --- |
| Cc1ccc(CC(O)C([NH3+])O)cc1 | N | 931 |

### Cc1ccc(CC(O)C(O)C(=O)O)cc1

| ion formed | atom | proton affinity (kJ/mol) |
| --- | --- | --- |
| Cc1ccc(CC(O)C(O)C(O)=[OH+])cc1 | O | 856 |
| Cc1ccc(CC(O)C([OH2+])C(=O)O)cc1 | O | 829 |

### Cc1ccc(CC(O)C(O)C(C)(C)C)cc1

| ion formed | atom | proton affinity (kJ/mol) |
| --- | --- | --- |
| Cc1ccc(CC([OH2+])C(O)C(C)(C)C)cc1 | O | 874 |
| Cc1ccc(CC(O)C([OH2+])C(C)(C)C)cc1 | O | 866 |

### N#CC(O)C(O)CC(F)F

| ion formed | atom | proton affinity (kJ/mol) |
| --- | --- | --- |
| [NH+]#CC(O)C(O)CC(F)F | N | 785 |
| N#CC(O)C([OH2+])CC(F)F | O | 766 |
| N#CC([OH2+])C(O)CC(F)F | O | 741 |